# Computed vibrations (isolated molecules, harmonic)

## COCC(=O)ON(C(C)=O)c1nnno1, C6H8N4O5

Frequencies (harmonic, cm-1): 29, 44, 50, 64, 77, 108, 137, 172, 175, 189, 246, 275, 309, 330, 390, 403, 432, 446, 549, 575, 588, 646, 664, 685, 745, 753, 904, 956, 968, 994, 1006, 1041, 1045, 1064, 1099, 1118, 1180, 1185, 1194, 1244, 1262, 1322, 1410, 1415, 1431, 1460, 1466, 1466, 1483, 1489, 1501, 1520, 1600, 1809, 1879, 3013, 3018, 3072, 3096, 3104, 3152, 3160, 3184
Zero-point energy: 427 kJ/mol
Entropy at 298.15 K (vibrations below 60 cm^-1 counted as 60): 514.2 J/(mol K)
Rotational constants (GHz): 1.014, 0.420, 0.328

## CC(=O)OOC(=O)COc1ccccc1, C10H10O5

Frequencies (harmonic, cm-1): 27, 35, 57, 60, 85, 98, 119, 165, 236, 288, 320, 339, 355, 418, 421, 513, 536, 560, 583, 601, 609, 629, 701, 726, 765, 799, 833, 867, 894, 904, 956, 978, 998, 1014, 1017, 1038, 1047, 1066, 1108, 1118, 1171, 1200, 1201, 1228, 1268, 1305, 1343, 1362, 1390, 1404, 1475, 1482, 1486, 1493, 1535, 1642, 1652, 1836, 1868, 3054, 3071, 3126, 3152, 3184, 3186, 3194, 3206, 3212, 3217
Zero-point energy: 495 kJ/mol
Entropy at 298.15 K (vibrations below 60 cm^-1 counted as 60): 501.9 J/(mol K)
Rotational constants (GHz): 1.090, 0.381, 0.318

## CC(C)(C)[C@@H]1C[C@H]([N+](=O)[O-])OC1=O, C8H13NO4

Frequencies (harmonic, cm-1): 21, 37, 71, 90, 175, 216, 245, 255, 262, 282, 302, 319, 343, 370, 396, 431, 478, 531, 585, 662, 731, 751, 756, 785, 839, 907, 953, 954, 963, 969, 997, 1016, 1044, 1070, 1114, 1152, 1157, 1213, 1235, 1268, 1285, 1308, 1326, 1347, 1365, 1377, 1403, 1406, 1410, 1436, 1484, 1492, 1496, 1501, 1515, 1518, 1530, 1636, 1872, 3023, 3027, 3032, 3037, 3087, 3100, 3104, 3107, 3113, 3124, 3137, 3143, 3157
Zero-point energy: 561 kJ/mol
Entropy at 298.15 K (vibrations below 60 cm^-1 counted as 60): 468.9 J/(mol K)
Rotational constants (GHz): 1.446, 0.536, 0.471